Bond dissociation enthalpies of CNc1ccncc1Cl (calculated, isolated molecules, 298.15 K, ±0.5 kcal/mol)

bond: radicals formed | bond dissociation enthalpy (kcal/mol)
C-H: CNc1[c]cncc1Cl + hydrogen atom, [H] | 113.3
C-H: CNc1ccn[c]c1Cl + hydrogen atom, [H] | 108.2
C-H: CNc1c[c]ncc1Cl + hydrogen atom, [H] | 107.7
C-N: C[NH] + Clc1[c]ccnc1 | 106.4
C-Cl: CNc1[c]cncc1 + chlorine atom, [Cl] | 98.5
N-H: C[N]c1ccncc1Cl + hydrogen atom, [H] | 95.9
C-H: [CH2]Nc1ccncc1Cl + hydrogen atom, [H] | 92.2
C-N: methyl radical, [CH3] + [NH]c1ccncc1Cl | 78.3